# Enthalpies of homolysis, calculated (isolated molecules, 298.15 K, ±2 kJ/mol)

## OB(O)n1nnc(N=C(C=Cc2ccccc2)c2ncc[nH]2)n1

bond,radicals formed,enthalpy of homolysis (kJ/mol)
N-H,OB(O)n1nnc(N=C(C=Cc2ccccc2)C2=NC=C[N]2)n1 + [H],418.6
C-N,OB(O)n1n[c]nn1 + [N]=C(C=Cc1ccccc1)c1ncc[nH]1,439.8
C-H,OB(O)n1nnc(N=C(C=[C]c2ccccc2)c2ncc[nH]2)n1 + [H],447.9
C-H,OB(O)n1nnc(N=C([C]=Cc2ccccc2)c2ncc[nH]2)n1 + [H],454.2
C-C,OB(O)n1nnc(N=[C]C=Cc2ccccc2)n1 + [c]1ncc[nH]1,459.1
C-C,OB(O)n1nnc(N=[C]c2ncc[nH]2)n1 + [CH]=Cc1ccccc1,460.5
C-H,OB(O)n1nnc(N=C(C=Cc2c[c]ccc2)c2ncc[nH]2)n1 + [H],476.5
C-H,OB(O)n1nnc(N=C(C=Cc2cc[c]cc2)c2ncc[nH]2)n1 + [H],477.2
C-H,OB(O)n1nnc(N=C(C=Cc2[c]cccc2)c2ncc[nH]2)n1 + [H],477.9
C-H,OB(O)n1nnc(N=C(C=Cc2ccccc2)c2n[c]c[nH]2)n1 + [H],495.8
B-N,O[B]O + C(=Cc1ccccc1)C(=NC1=N[N]N=N1)c1ncc[nH]1,502.0
C-C,[CH]=CC(=Nc1nnn(B(O)O)n1)c1ncc[nH]1 + [c]1ccccc1,505.7
C-H,OB(O)n1nnc(N=C(C=Cc2ccccc2)c2nc[c][nH]2)n1 + [H],506.6
O-H,[O]B(O)n1nnc(N=C(C=Cc2ccccc2)c2ncc[nH]2)n1 + [H],518.6
B-O,[OH] + O[B]n1nnc(N=C(C=Cc2ccccc2)c2ncc[nH]2)n1,650.9

## CC(C)c1cnccc1Cc1ccccc1

bond,radicals formed,enthalpy of homolysis (kJ/mol)
C-C,[CH3] + C[CH]c1cnccc1Cc1ccccc1,321.1
C-H,CC(C)c1cnccc1[CH]c1ccccc1 + [H],360.9
C-C,CC(C)c1[c]ccnc1 + [CH2]c1ccccc1,375.2
C-H,C[C](C)c1cnccc1Cc1ccccc1 + [H],381.3
C-C,[CH2]c1ccncc1C(C)C + [c]1ccccc1,389.8
C-C,C[CH]C + [c]1cnccc1Cc1ccccc1,423.6
C-H,[CH2]C(C)c1cnccc1Cc1ccccc1 + [H],423.7
C-H,CC(C)c1[c]nccc1Cc1ccccc1 + [H],442.7
C-H,CC(C)c1cn[c]cc1Cc1ccccc1 + [H],449.5
C-H,CC(C)c1cnccc1Cc1c[c]ccc1 + [H],470.9
C-H,CC(C)c1cnccc1Cc1[c]cccc1 + [H],471.0
C-H,CC(C)c1cnc[c]c1Cc1ccccc1 + [H],471.1
C-H,CC(C)c1cnccc1Cc1cc[c]cc1 + [H],472.6

## C=CC1CCCC1[N+](=O)[O-]

bond,radicals formed,enthalpy of homolysis (kJ/mol)
C-N,C=CC1[CH]CCC1 + O=[N+][O-],252.9
C-H,C=C[C]1CCCC1[N+](=O)[O-] + [H],344.4
C-H,C=CC1CCC[C]1[N+](=O)[O-] + [H],390.0
C-C,[CH]=C + O=[N+]([O-])C1[CH]CCC1,407.3
C-H,C=CC1[CH]CCC1[N+](=O)[O-] + [H],407.3
C-H,C=CC1CC[CH]C1[N+](=O)[O-] + [H],407.3
C-H,C=CC1C[CH]CC1[N+](=O)[O-] + [H],408.3
C-H,C=[C]C1CCCC1[N+](=O)[O-] + [H],453.4
C-H,[CH]=CC1CCCC1[N+](=O)[O-] + [H],466.0

## CC(C)CNCC=O

bond,radicals formed,enthalpy of homolysis (kJ/mol)
C-H,CC(C)CN[CH]C=O + [H],303.2
C-N,CC(C)C[NH] + [CH2]C=O,314.1
C-C,[CH2]NCC(C)C + [CH]=O,315.6
C-C,C[CH]C + [CH2]NCC=O,335.4
C-N,[CH2]C(C)C + [NH]CC=O,347.4
C-H,CC(C)CNC[C]=O + [H],369.6
C-C,[CH3] + C[CH]CNCC=O,370.8
C-H,CC(C)[CH]NCC=O + [H],387.0
N-H,CC(C)C[N]CC=O + [H],396.0
C-H,C[C](C)CNCC=O + [H],404.6
C-H,[CH2]C(C)CNCC=O + [H],424.8

## C=CCNC(=O)C(N)S

bond,radicals formed,enthalpy of homolysis (kJ/mol)
C-S,C=CCNC(=O)[CH]N + [SH],263.6
C-N,C=CCNC(=O)[CH]S + [NH2],321.0
C-H,C=C[CH]NC(=O)C(N)S + [H],331.0
C-C,C=CCN[C]=O + N[CH]S,331.1
C-H,C=CCNC(=O)[C](N)S + [H],334.5
C-N,[CH2]C=C + [NH]C(=O)C(N)S,351.1
S-H,C=CCNC(=O)C(N)[S] + [H],370.1
C-C,[CH]=C + [CH2]NC(=O)C(N)S,390.4
C-N,C=CC[NH] + NC(S)[C]=O,417.8
N-H,C=CCNC(=O)C([NH])S + [H],427.2
C-H,C=[C]CNC(=O)C(N)S + [H],458.2
N-H,C=CC[N]C(=O)C(N)S + [H],461.4
C-H,[CH]=CCNC(=O)C(N)S + [H],464.9